# Computed vibrations of C[Si](C)(C)/C=C/[C@@H](C=O)CCl, C8H15ClOSi (gas phase, harmonic)

Frequencies (harmonic, cm-1): 16, 39, 62, 75, 104, 122, 150, 153, 170, 180, 189, 191, 214, 238, 271, 280, 334, 412, 439, 619, 640, 678, 702, 703, 734, 749, 781, 809, 831, 851, 865, 870, 883, 895, 1014, 1028, 1070, 1142, 1164, 1248, 1276, 1288, 1289, 1296, 1307, 1339, 1359, 1413, 1458, 1460, 1462, 1470, 1471, 1479, 1492, 1655, 1772, 2941, 3027, 3028, 3028, 3042, 3095, 3103, 3109, 3110, 3111, 3113, 3114, 3116, 3123, 3167
Zero-point energy: 5.730 eV
Entropy at 298.15 K (vibrations below 60 cm^-1 counted as 60): 528.7 J/(mol K)
Rotational constants (GHz): 1.063, 0.397, 0.324